Computed bond dissociation enthalpies (isolated molecules, 298.15 K, from a machine-learned potential, ±0.5 kcal/mol)

CC(=O)NC#CC1CS1

bond: radicals formed; bond dissociation enthalpy (kcal/mol)
C-N: CC([NH])=O + [C]#CC1CS1; 125.4
C-C: [C]#CNC(C)=O + [CH]1CS1; 114.1
C-H: CC(=O)NC#CC1[CH]S1 + [H]; 100.7
C-H: [CH2]C(=O)NC#CC1CS1 + [H]; 98.5
C-H: CC(=O)NC#C[C]1CS1 + [H]; 93.3
N-H: CC(=O)[N]C#CC1CS1 + [H]; 92.2
C-C: [CH3] + O=[C]NC#CC1CS1; 91.9
C-N: C[C]=O + [NH]C#CC1CS1; 76.7

CCCC=COC

C-H: CCC[C]=COC + [H]; 109.6
C-H: CCCC=[C]OC + [H]; 109.4
C-H: [CH2]CCC=COC + [H]; 101.3
C-C: [CH2]CC + [CH]=COC; 101.1
C-O: [CH]=CCCC + C[O]; 100.2
C-H: C[CH]CC=COC + [H]; 98.9
C-H: [CH2]OC=CCCC + [H]; 98.1
C-C: [CH3] + [CH2]CC=COC; 89.6
C-H: CC[CH]C=COC + [H]; 85.7
C-C: [CH2]C + [CH2]C=COC; 73.5
C-O: CCCC=C[O] + [CH3]; 60.2

N#CCO[SiH3]

O-Si: N#CC[O] + [SiH3]; 113.2
C-C: [C]#N + [CH2]O[SiH3]; 113.1
Si-H: N#CCO[SiH2] + [H]; 93.1
C-H: N#C[CH]O[SiH3] + [H]; 87.0
C-O: [CH2]C#N + [O][SiH3]; 84.3

C=CCCCN(C)C

C-H: [CH]=CCCCN(C)C + [H]; 111.4
C-H: C=[C]CCCN(C)C + [H]; 107.5
C-C: [CH]=C + [CH2]CCN(C)C; 100.5
C-H: C=CC[CH]CN(C)C + [H]; 99.2
C-H: C=CCC[CH]N(C)C + [H]; 92.3
C-H: [CH2]N(C)CCCC=C + [H]; 92.2
C-H: C=C[CH]CCN(C)C + [H]; 85.5
C-C: [CH2]CC=C + [CH2]N(C)C; 81.4
C-N: [CH2]CCC=C + C[N]C; 79.6
C-N: C=CCCC[N]C + [CH3]; 77.8
C-C: [CH2]C=C + [CH2]CN(C)C; 74.7

CC(=O)C1CCC(=O)N1

N-H: CC(=O)C1CCC(=O)[N]1 + [H]; 107.1
C-H: CC(=O)C1[CH]CC(=O)N1 + [H]; 98.0
C-H: [CH2]C(=O)C1CCC(=O)N1 + [H]; 96.3
C-H: CC(=O)C1C[CH]C(=O)N1 + [H]; 95.8
C-C: [CH3] + O=[C]C1CCC(=O)N1; 85.3
C-H: CC(=O)[C]1CCC(=O)N1 + [H]; 78.2
C-C: C[C]=O + O=C1CC[CH]N1; 76.3

CC#CCC(N)C(F)F

C-C: [CH3] + [C]#CCC(N)C(F)F; 125.7
C-C: [C]#CC + [CH2]C(N)C(F)F; 125.6
C-F: CC#CCC(N)[CH]F + [F]; 122.0
C-H: CC#CCC(N)[C](F)F + [H]; 102.5
N-H: CC#CCC([NH])C(F)F + [H]; 102.3
C-H: CC#CC[C](N)C(F)F + [H]; 92.3
C-H: [CH2]C#CCC(N)C(F)F + [H]; 91.3
C-H: CC#C[CH]C(N)C(F)F + [H]; 90.7
C-N: CC#CC[CH]C(F)F + [NH2]; 90.0
C-C: CC#CC[CH]N + F[CH]F; 89.8
C-C: [CH2]C#CC + N[CH]C(F)F; 72.9

CCC(=O)C=CCBr

C-H: CCC(=O)[C]=CCBr + [H]; 109.9
C-H: CCC(=O)C=[C]CBr + [H]; 108.5
C-H: [CH2]CC(=O)C=CCBr + [H]; 101.8
C-C: [CH]=CC(=O)CC + [CH2]Br; 100.2
C-C: CC[C]=O + [CH]=CCBr; 96.3
C-H: C[CH]C(=O)C=CCBr + [H]; 90.7
C-C: [CH3] + [CH2]C(=O)C=CCBr; 84.3
C-C: [CH2]C + O=[C]C=CCBr; 83.9
C-H: CCC(=O)C=C[CH]Br + [H]; 82.2
C-Br: [CH2]C=CC(=O)CC + [Br]; 52.7

NCCc1ccncc1

C-H: NCCc1[c]cncc1 + [H]; 113.0
C-H: NCCc1c[c]ncc1 + [H]; 107.3
C-C: [CH2]CN + [c]1ccncc1; 103.7
N-H: [NH]CCc1ccncc1 + [H]; 100.4
C-H: N[CH]Cc1ccncc1 + [H]; 92.1
C-H: NC[CH]c1ccncc1 + [H]; 89.9
C-N: [NH2] + [CH2]Cc1ccncc1; 86.8
C-C: [CH2]N + [CH2]c1ccncc1; 71.9